Geometry and vibrations (calculated, gas phase, Å, at the energy minimum)

CC(=O)O[C@H]1CCC[C@H](F)O1, C7H11FO3

Vibrational wavenumbers, cm⁻¹: 45, 59, 80, 103, 152, 204, 269, 299, 360, 412, 424, 509, 529, 565, 608, 662, 725, 834, 876, 901, 910, 969, 986, 993, 1031, 1070, 1073, 1111, 1136, 1146, 1183, 1219, 1247, 1289, 1297, 1355, 1369, 1379, 1394, 1399, 1413, 1426, 1444, 1480, 1481, 1488, 1491, 1508, 1802, 3049, 3054, 3057, 3068, 3089, 3105, 3114, 3120, 3121, 3144, 3183
Zero-point energy: 114.1 kcal/mol
Entropy at 298.15 K (vibrations below 60 cm^-1 counted as 60): 430.3 J/(mol K)
Rotational constants (GHz): 2.364, 0.636, 0.592

22
CC(=O)O[C@H]1CCC[C@H](F)O1
C 2.385 -1.272 -2.670
C 1.094 -1.155 -1.921
O 0.144 -1.884 -2.040
O 1.132 -0.111 -1.067
C -0.058 0.126 -0.332
C -0.105 -0.703 0.929
C -1.295 -0.257 1.772
C -1.197 1.242 2.025
C -1.011 1.992 0.725
F -2.195 1.907 -0.000
O 0.030 1.508 -0.049
H 2.326 -2.106 -3.360
H 2.583 -0.348 -3.208
H 3.201 -1.425 -1.966
H -0.918 -0.071 -0.970
H -0.179 -1.754 0.653
H 0.830 -0.546 1.470
H -2.223 -0.481 1.244
H -1.321 -0.800 2.715
H -0.333 1.461 2.654
H -2.084 1.629 2.525
H -0.806 3.049 0.871

CC(=O)O[C@H]1CCC[C@@H](F)O1, C7H11FO3

Vibrational wavenumbers, cm⁻¹: 51, 64, 90, 105, 168, 196, 257, 311, 399, 422, 434, 465, 566, 603, 647, 655, 735, 835, 852, 904, 908, 935, 971, 980, 1037, 1061, 1073, 1073, 1115, 1146, 1182, 1198, 1242, 1276, 1300, 1359, 1384, 1393, 1401, 1404, 1406, 1418, 1447, 1479, 1481, 1487, 1488, 1506, 1819, 3051, 3054, 3065, 3065, 3108, 3112, 3115, 3119, 3138, 3140, 3182
Zero-point energy: 114.2 kcal/mol
Entropy at 298.15 K (vibrations below 60 cm^-1 counted as 60): 425.9 J/(mol K)
Rotational constants (GHz): 1.917, 0.824, 0.756

22
CC(=O)O[C@H]1CCC[C@@H](F)O1
C -3.030 0.419 1.284
C -1.608 0.182 1.688
O -1.130 0.417 2.763
O -0.909 -0.350 0.653
C 0.497 -0.464 0.846
C 0.998 -1.464 -0.172
C 0.909 -0.885 -1.577
C 1.679 0.427 -1.610
C 1.185 1.366 -0.533
F -0.067 1.839 -0.904
O 1.112 0.798 0.731
H -3.048 1.146 0.474
H -3.467 -0.505 0.911
H -3.593 0.788 2.133
H 0.690 -0.767 1.870
H 2.036 -1.695 0.072
H 0.417 -2.379 -0.071
H 1.318 -1.584 -2.305
H -0.134 -0.708 -1.838
H 1.586 0.933 -2.570
H 2.739 0.244 -1.427
H 1.821 2.240 -0.417

CSc1nc([N+](=O)[O-])co1, C4H4N2O3S

Vibrational wavenumbers, cm⁻¹: 56, 85, 126, 131, 168, 234, 296, 372, 381, 516, 595, 600, 707, 736, 759, 812, 833, 938, 990, 1002, 1012, 1132, 1175, 1250, 1341, 1365, 1413, 1468, 1482, 1545, 1593, 1626, 3068, 3170, 3175, 3324
Zero-point energy: 56.4 kcal/mol
Entropy at 298.15 K (vibrations below 60 cm^-1 counted as 60): 404.2 J/(mol K)
Rotational constants (GHz): 2.876, 0.675, 0.549

14
CSc1nc([N+](=O)[O-])co1
C -0.069 -1.833 2.159
S -0.565 -0.119 2.403
C -0.302 0.426 0.785
N 0.119 -0.241 -0.241
C 0.126 0.707 -1.237
N 0.533 0.413 -2.586
O 0.879 -0.724 -2.845
O 0.495 1.354 -3.372
C -0.289 1.906 -0.781
O -0.573 1.738 0.541
H -0.712 -2.310 1.428
H 0.965 -1.881 1.834
H -0.182 -2.310 3.129
H -0.426 2.875 -1.216

C=CN1CC[C@H](C2CC2)C1, C9H15N

Vibrational wavenumbers, cm⁻¹: 64, 66, 93, 151, 161, 236, 254, 284, 364, 432, 520, 568, 620, 693, 783, 792, 823, 832, 868, 882, 916, 934, 968, 990, 998, 1007, 1045, 1051, 1075, 1113, 1129, 1137, 1184, 1191, 1203, 1224, 1238, 1244, 1272, 1288, 1301, 1320, 1348, 1352, 1379, 1402, 1449, 1473, 1474, 1500, 1519, 1522, 1539, 1680, 2953, 2996, 3029, 3042, 3053, 3084, 3115, 3142, 3144, 3148, 3166, 3175, 3228, 3241, 3266
Zero-point energy: 141.1 kcal/mol
Entropy at 298.15 K (vibrations below 60 cm^-1 counted as 60): 415.5 J/(mol K)
Rotational constants (GHz): 4.037, 0.658, 0.589

25
C=CN1CC[C@H](C2CC2)C1
C 1.707 2.489 -2.619
C 0.624 2.127 -1.912
N 0.586 1.198 -0.904
C 1.721 0.318 -0.668
C 1.135 -0.847 0.138
C -0.220 -0.334 0.639
C -1.198 -1.417 0.988
C -1.202 -1.988 2.376
C -2.338 -1.115 1.917
C -0.657 0.560 -0.514
H 2.677 2.046 -2.458
H 1.621 3.270 -3.358
H -0.329 2.608 -2.097
H 2.503 0.854 -0.127
H 2.152 -0.022 -1.616
H 0.965 -1.704 -0.516
H 1.786 -1.172 0.946
H -0.061 0.300 1.516
H -1.407 -2.113 0.185
H -0.504 -1.567 3.085
H -1.391 -3.044 2.496
H -2.395 -0.115 2.323
H -3.291 -1.584 1.727
H -1.083 -0.053 -1.322
H -1.398 1.304 -0.223

N[C@]12CCC[C@H]1CCOC2, C8H15NO

Vibrational wavenumbers, cm⁻¹: 71, 163, 188, 267, 287, 310, 339, 381, 423, 450, 488, 560, 660, 700, 746, 786, 839, 852, 876, 902, 913, 945, 994, 1013, 1025, 1046, 1069, 1084, 1110, 1146, 1171, 1176, 1204, 1239, 1255, 1257, 1280, 1292, 1317, 1328, 1330, 1343, 1369, 1386, 1390, 1397, 1419, 1481, 1488, 1492, 1498, 1509, 1518, 1652, 2959, 2975, 3025, 3036, 3053, 3058, 3071, 3078, 3082, 3096, 3108, 3110, 3126, 3480, 3569
Zero-point energy: 143.3 kcal/mol
Entropy at 298.15 K (vibrations below 60 cm^-1 counted as 60): 383.1 J/(mol K)
Rotational constants (GHz): 2.014, 1.320, 1.069

25
N[C@]12CCC[C@H]1CCOC2
N 1.976 0.350 -0.834
C 0.642 -0.162 -0.520
C -0.360 0.496 -1.471
C -0.682 1.872 -0.851
C -0.069 1.857 0.568
C 0.224 0.383 0.852
C -1.013 -0.353 1.367
C -0.859 -1.856 1.241
O -0.616 -2.230 -0.104
C 0.606 -1.688 -0.558
H 2.665 -0.047 -0.206
H 2.241 0.082 -1.775
H -1.251 -0.127 -1.536
H 0.058 0.575 -2.475
H -0.260 2.682 -1.442
H -1.759 2.033 -0.815
H -0.737 2.286 1.315
H 0.858 2.426 0.579
H 1.040 0.255 1.570
H -1.892 -0.046 0.795
H -1.196 -0.082 2.409
H -1.765 -2.377 1.543
H -0.031 -2.209 1.872
H 1.432 -2.073 0.058
H 0.747 -2.045 -1.579